Calculated isomers (isolated molecules, 298.15 K, from a machine-learned potential, ±0.3 kcal/mol):

C12H13NOS2

isomer: relative enthalpy (kcal/mol)
- O=C(c1ccccc1)N1CS[C@@H]2CCS[C@@H]21: 0.0
- O=C(c1ccccc1)N1CS[C@@H]2CCS[C@H]21: 11.3

C6H12O

- C[C@@H]1CCCCO1: 0.0
- CC[C@@H](C)CC=O: 1.9
- C[C@@H]1CO[C@H](C)C1: 2.7
- CCCCCC=O: 2.8
- C=C(C)C[C@@H](C)O: 7.6
- CC(C)C/C=C\O: 9.3
- C=C(C)[C@@H](C)CO: 11.1
- C[C@@H](O)C1CCC1: 15.9
- CC(C)[C@@H]1C[C@H]1O: 19.4
- CO/C=C/C(C)C: 19.6
- OCCCC1CC1: 22.6
- CCOCC1CC1: 29.0

C11H19NO3S

- C#C[C@@]1(C)CCC[C@H](O)[C@H]1S(=O)(=O)NCC: 0.0
- C#C[C@@]1(C)CCC[C@@H](O)[C@@H]1S(=O)(=O)NCC: 0.5
- C#C[C@@]1(C)CCC[C@H](O)[C@@H]1S(=O)(=O)NCC: 1.6
- C#C[C@@]1(C)CCC[C@@H](O)[C@H]1S(=O)(=O)NCC: 2.5

C12H20O2S

- COC(=O)[C@@]12CCCC[C@@H]1CCSCC2: 0.0
- COC(=O)[C@@]12CCCC[C@H]1CCSCC2: 0.3

C3H5BClN

- N#CCCBCl: 0.0
- N#CBCCCl: 23.2
- N#CCBCCl: 25.4

C9H11N

- CC(=N)c1ccc(C)cc1: 0.0
- C/C=C/c1cccc(N)c1: 5.0
- Cc1ccc(/C=C\N)cc1: 5.1
- C=C(C)c1cccc(N)c1: 5.3
- CC/C=C/c1ccncc1: 12.2
- C=Cc1ccc(CN)cc1: 12.9
- Cc1cnccc1C1CC1: 19.4
- Cc1cncc(C2CC2)c1: 19.5
- N#CCC1=C[C@@H]2CC[C@H]1C2: 20.6
- C=C(C)C1=CCC[C@@H]1C#N: 21.6
- C=CC/C=C/C=C/CC#N: 42.0
- C#CC/C=C/C=C/C=C/N: 69.3

C4H3F3O2

- O=C(O)/C=C/C(F)(F)F: 0.0
- O=CCC(=O)C(F)(F)F: 18.6
- O=C/C=C/OC(F)(F)F: 21.3
- O=C=CCOC(F)(F)F: 23.2
- O=C=C(O)CC(F)(F)F: 32.2
- OC=C=COC(F)(F)F: 47.8

C12H18OSi

- C[Si](C)(C)/C=C(\O)Cc1ccccc1: 0.0
- C[Si](C)(C)/C=C(/O)Cc1ccccc1: 1.0